Tautomers, calculated (isolated molecules, 298.15 K, machine-learned potential, ±0.4 kcal/mol):

tautomer A	tautomer B	ΔH (A to B) (kcal/mol)	ΔG (A to B) (kcal/mol)
OCCC(O)=CCF	O=C(CCO)CCF	-10.2	-10.2
OCC=C(O)CCF	O=C(CCO)CCF	-9.2	-9.4
N=CCBr	NC=CBr	-0.5	-0.3
CP(C)(=O)C=[N+]([O-])O	CP(C)(=O)C[N+](=O)[O-]	-10.5	-10.7
C=CC(N=CC)SC	C=CNC(C=C)SC	5.3	6.2
O=NCc1cncnn1	ON=Cc1cncnn1	-18.5	-17.9
O=NC=C1C=NC=NN1	ON=Cc1cncnn1	-14.6	-15.4
C=C(O)OBCN(C)C	CC(=O)OBCN(C)C	-18.5	-19.5
OC1=CCCC1Br	O=C1CCCC1Br	-8.6	-8.7
OC1=C(Br)CCC1	O=C1CCCC1Br	-8.3	-8.3
OC(O)=C1COC(S)C1	O=C(O)C1COC(S)C1	-25.3	-24.5